Calculated geometry and vibrations (gas phase, Å, at the energy minimum)

CN(C)c1ccc(C(F)F)c(/C=C\n2ccnc2)c1, C14H15F2N3

34
CN(C)c1ccc(C(F)F)c(/C=C\n2ccnc2)c1 C14H15F2N3
C 3.60 0.69 0.85
N 2.57 0.20 -0.04
C 2.43 0.88 -1.32
C 1.45 -0.38 0.51
C 1.41 -0.77 1.86
C 0.27 -1.37 2.38
C -0.86 -1.59 1.60
C -2.04 -2.22 2.24
F -3.15 -1.43 2.12
F -2.37 -3.41 1.64
C -0.84 -1.19 0.26
C -2.02 -1.38 -0.61
C -2.49 -0.50 -1.50
N -2.00 0.82 -1.65
C -1.74 1.73 -0.65
C -1.21 2.82 -1.28
N -1.12 2.61 -2.64
C -1.61 1.41 -2.82
C 0.30 -0.60 -0.26
H 3.24 1.46 1.54
H 4.41 1.10 0.26
H 4.02 -0.13 1.44
H 3.39 1.34 -1.57
H 2.19 0.17 -2.11
H 1.66 1.65 -1.30
H 2.26 -0.60 2.51
H 0.27 -1.67 3.42
H -1.89 -2.42 3.30
H -2.55 -2.32 -0.53
H -3.32 -0.75 -2.15
H -1.96 1.51 0.38
H -0.90 3.75 -0.83
H -1.70 0.90 -3.77
H 0.29 -0.31 -1.30

Frequencies (harmonic, cm-1): 26, 30, 51, 55, 74, 86, 110, 136, 147, 168, 177, 204, 246, 251, 292, 296, 338, 428, 443, 455, 490, 518, 545, 549, 602, 632, 639, 643, 669, 715, 750, 759, 764, 803, 823, 827, 872, 876, 897, 912, 926, 958, 969, 1006, 1044, 1064, 1087, 1092, 1099, 1130, 1132, 1137, 1156, 1186, 1202, 1237, 1257, 1262, 1277, 1318, 1324, 1338, 1350, 1373, 1392, 1404, 1422, 1442, 1451, 1475, 1491, 1497, 1504, 1521, 1530, 1538, 1543, 1560, 1612, 1659, 1701, 2992, 3007, 3084, 3085, 3102, 3139, 3149, 3172, 3189, 3207, 3222, 3227, 3253, 3257, 3284
Zero-point energy: 714 kJ/mol
Entropy at 298.15 K (vibrations below 60 cm^-1 counted as 60): 567.8 J/(mol K)
Rotational constants (GHz): 0.437, 0.341, 0.216

CN(C)c1ccc([C@@](N)(O)[C@H]2CCOC2)c(C=O)c1, C14H20N2O3

39
CN(C)c1ccc([C@@](N)(O)[C@H]2CCOC2)c(C=O)c1 C14H20N2O3
C -0.07 2.81 -3.83
N -0.81 2.87 -2.59
C -2.22 3.17 -2.71
C -0.42 2.02 -1.57
C 0.83 1.38 -1.57
C 1.22 0.57 -0.51
C 0.43 0.33 0.60
C 0.94 -0.62 1.70
N 2.33 -0.93 1.46
O 0.85 0.01 2.97
C 0.12 -1.93 1.69
C 0.33 -2.76 0.40
C 1.08 -4.01 0.89
O 1.57 -3.70 2.19
C 0.56 -2.89 2.79
C -0.84 0.95 0.60
C -1.89 0.88 1.65
O -1.81 0.39 2.76
C -1.24 1.76 -0.47
H -0.09 1.81 -4.29
H 0.97 3.09 -3.68
H -0.50 3.52 -4.53
H -2.58 3.68 -1.82
H -2.36 3.85 -3.55
H -2.83 2.28 -2.87
H 1.51 1.51 -2.40
H 2.18 0.08 -0.56
H 2.60 -1.73 2.02
H 2.88 -0.14 1.75
H -0.08 0.16 3.16
H -0.93 -1.66 1.83
H -0.62 -3.03 -0.06
H 0.92 -2.20 -0.32
H 0.41 -4.87 0.95
H 1.93 -4.27 0.27
H -0.28 -3.52 3.10
H 0.99 -2.40 3.65
H -2.84 1.35 1.34
H -2.23 2.19 -0.42

Frequencies (harmonic, cm-1): 33, 43, 50, 78, 84, 111, 128, 159, 167, 203, 217, 223, 254, 264, 270, 291, 303, 320, 345, 374, 388, 425, 446, 469, 496, 531, 537, 569, 610, 647, 678, 695, 711, 738, 778, 779, 843, 850, 869, 875, 902, 916, 944, 955, 995, 999, 1002, 1004, 1023, 1064, 1069, 1086, 1116, 1122, 1134, 1148, 1160, 1186, 1187, 1218, 1229, 1233, 1248, 1268, 1274, 1291, 1301, 1312, 1328, 1347, 1357, 1385, 1393, 1400, 1435, 1445, 1452, 1463, 1487, 1495, 1497, 1504, 1517, 1518, 1530, 1534, 1546, 1596, 1657, 1665, 1733, 2951, 2984, 2990, 3000, 3006, 3076, 3090, 3090, 3112, 3117, 3134, 3135, 3137, 3146, 3201, 3209, 3223, 3496, 3583, 3651
Zero-point energy: 872 kJ/mol
Entropy at 298.15 K (vibrations below 60 cm^-1 counted as 60): 573.3 J/(mol K)
Rotational constants (GHz): 0.735, 0.217, 0.193

CN(C)c1ccc(C=O)cc1Cl, C9H10ClNO

22
CN(C)c1ccc(C=O)cc1Cl C9H10ClNO
C 2.49 -0.50 1.04
N 1.09 -0.89 1.17
C 0.65 -0.83 2.55
C 0.22 -0.33 0.23
C -0.81 0.55 0.59
C -1.67 1.08 -0.36
C -1.53 0.75 -1.70
C -2.45 1.32 -2.70
O -2.41 1.08 -3.89
C -0.53 -0.14 -2.09
C 0.32 -0.68 -1.14
Cl 1.45 -1.88 -1.66
H 2.65 0.51 1.43
H 2.81 -0.54 0.01
H 3.10 -1.20 1.62
H -0.37 -1.20 2.64
H 1.30 -1.48 3.14
H 0.71 0.18 2.98
H -0.92 0.84 1.62
H -2.45 1.77 -0.06
H -3.21 2.01 -2.29
H -0.45 -0.43 -3.12

Frequencies (harmonic, cm-1): 64, 95, 148, 151, 162, 179, 233, 249, 292, 311, 352, 396, 418, 452, 470, 522, 581, 619, 690, 742, 750, 838, 924, 930, 966, 975, 1019, 1070, 1082, 1122, 1161, 1178, 1195, 1214, 1237, 1292, 1326, 1375, 1410, 1444, 1448, 1474, 1493, 1506, 1507, 1524, 1543, 1604, 1643, 1752, 2928, 2970, 2980, 3088, 3096, 3138, 3172, 3176, 3210, 3217
Zero-point energy: 455 kJ/mol
Entropy at 298.15 K (vibrations below 60 cm^-1 counted as 60): 441.9 J/(mol K)
Rotational constants (GHz): 1.378, 0.548, 0.410

CN(C)c1ccc(Cc2ncon2)cc1, C11H13N3O

28
CN(C)c1ccc(Cc2ncon2)cc1 C11H13N3O
C 1.57 0.15 3.42
N 2.03 0.41 2.07
C 2.72 1.67 1.89
C 1.22 -0.03 1.03
C 0.23 -1.01 1.23
C -0.53 -1.48 0.16
C -0.35 -1.00 -1.13
C -1.21 -1.50 -2.27
C -2.40 -0.63 -2.47
N -2.32 0.67 -2.95
C -3.56 1.03 -2.92
O -4.40 0.10 -2.48
N -3.61 -1.02 -2.17
C 0.62 -0.02 -1.33
C 1.38 0.47 -0.28
H 2.29 0.55 4.12
H 0.59 0.61 3.63
H 1.49 -0.92 3.60
H 3.29 1.88 2.79
H 2.03 2.51 1.70
H 3.42 1.61 1.06
H 0.05 -1.41 2.21
H -1.28 -2.23 0.35
H -1.55 -2.51 -2.07
H -0.63 -1.50 -3.19
H -3.98 1.97 -3.21
H 0.76 0.40 -2.32
H 2.11 1.24 -0.48

Frequencies (harmonic, cm-1): 4, 38, 48, 63, 106, 176, 179, 218, 237, 270, 316, 363, 372, 417, 431, 480, 506, 558, 625, 649, 671, 723, 728, 796, 818, 831, 859, 894, 911, 936, 952, 969, 971, 976, 1003, 1030, 1085, 1132, 1146, 1152, 1159, 1185, 1196, 1216, 1243, 1267, 1299, 1335, 1344, 1362, 1377, 1386, 1447, 1465, 1478, 1485, 1497, 1505, 1518, 1528, 1536, 1566, 1605, 1619, 1668, 2979, 2985, 3065, 3091, 3092, 3124, 3134, 3142, 3172, 3180, 3222, 3224, 3275
Zero-point energy: 602 kJ/mol
Entropy at 298.15 K (vibrations below 60 cm^-1 counted as 60): 488.4 J/(mol K)
Rotational constants (GHz): 1.524, 0.267, 0.261

CN(C)c1ccc(F)c(O)c1, C8H10FNO

21
CN(C)c1ccc(F)c(O)c1 C8H10FNO
C -1.70 -0.44 1.75
N -0.28 -0.31 1.50
C 0.56 -1.27 2.19
C 0.11 0.06 0.22
C 1.44 -0.12 -0.22
C 1.83 0.30 -1.48
C 0.91 0.89 -2.32
F 1.26 1.30 -3.56
C -0.41 1.06 -1.93
O -1.32 1.63 -2.76
C -0.81 0.65 -0.67
H -2.17 -1.19 1.10
H -2.20 0.51 1.61
H -1.84 -0.74 2.79
H 0.11 -1.49 3.16
H 1.55 -0.86 2.37
H 0.67 -2.21 1.63
H 2.17 -0.58 0.42
H 2.85 0.17 -1.82
H -0.88 1.85 -3.58
H -1.84 0.80 -0.40

Frequencies (harmonic, cm-1): 54, 102, 176, 186, 208, 257, 270, 292, 368, 393, 402, 418, 457, 501, 552, 603, 638, 703, 706, 791, 797, 847, 918, 933, 994, 1085, 1130, 1132, 1156, 1173, 1212, 1244, 1278, 1296, 1321, 1368, 1392, 1449, 1482, 1496, 1501, 1509, 1522, 1538, 1564, 1653, 1678, 2982, 2988, 3091, 3093, 3135, 3144, 3208, 3235, 3239, 3821
Zero-point energy: 447 kJ/mol
Entropy at 298.15 K (vibrations below 60 cm^-1 counted as 60): 416.2 J/(mol K)
Rotational constants (GHz): 2.349, 0.703, 0.547

CN(C)c1ccc(F)c2c(N)ncnc12, C10H11FN4

26
CN(C)c1ccc(F)c2c(N)ncnc12 C10H11FN4
C 1.22 2.78 1.29
N 0.93 1.36 1.33
C 0.44 0.97 2.64
C 0.23 0.86 0.23
C -0.35 1.68 -0.72
C -1.00 1.18 -1.86
C -1.08 -0.17 -2.03
F -1.72 -0.64 -3.13
C -0.51 -1.08 -1.12
C -0.52 -2.51 -1.25
N -1.17 -3.13 -2.26
N 0.10 -3.28 -0.38
C 0.72 -2.67 0.64
N 0.79 -1.39 0.90
C 0.16 -0.56 0.02
H 1.71 3.04 0.35
H 0.33 3.41 1.42
H 1.91 3.00 2.11
H 1.20 1.22 3.39
H -0.48 1.50 2.90
H 0.28 -0.10 2.67
H -0.31 2.76 -0.60
H -1.44 1.84 -2.59
H -1.59 -2.62 -3.01
H -1.07 -4.13 -2.31
H 1.23 -3.33 1.33

Frequencies (harmonic, cm-1): 63, 86, 106, 154, 175, 204, 220, 257, 268, 298, 322, 341, 376, 390, 422, 470, 481, 500, 545, 550, 603, 623, 643, 653, 722, 739, 831, 835, 840, 916, 932, 993, 1006, 1036, 1063, 1080, 1124, 1163, 1175, 1194, 1231, 1240, 1264, 1321, 1338, 1373, 1380, 1414, 1440, 1462, 1474, 1493, 1497, 1504, 1515, 1526, 1541, 1613, 1628, 1650, 1663, 2953, 2969, 3082, 3092, 3131, 3178, 3185, 3212, 3227, 3624, 3770
Zero-point energy: 541 kJ/mol
Entropy at 298.15 K (vibrations below 60 cm^-1 counted as 60): 466.5 J/(mol K)
Rotational constants (GHz): 1.017, 0.513, 0.351